**Heats of reaction (computed, isolated molecules, 298.15 K, machine-learned potential, ±4 kJ/mol)**

reaction: heat of reaction (kJ/mol) | ΔG (kJ/mol) | log10 K
- CN(C)COc1cccc(C2CC2)c1 + chlorine, ClCl → CN(CCl)COc1cccc(C2CC2)c1 + hydrogen chloride, Cl: -137.3 | -133.0 | 23.3
- CN(C)COc1cccc(C2CC2)c1 + chlorine, ClCl → CN(C)COc1ccc(Cl)c(C2CC2)c1 + hydrogen chloride, Cl: -124.3 | -121.4 | 21.3
- CN(C)COc1cccc(C2CC2)c1 + chlorine, ClCl → CN(C)COc1cccc(C2CC2)c1Cl + hydrogen chloride, Cl: -120.1 | -116.8 | 20.5
- CN(C)COc1cccc(C2CC2)c1 + nitric acid, O[N+](=O)[O-] → CN(C)COc1cccc(C2CC2)c1[N+](=O)[O-] + water, O: -112.7 | -107.1 | 18.8
- CN(C)COc1cccc(C2CC2)c1 + hydrogen, [H][H] → CCCc1cccc(OCN(C)C)c1: -153.2 | -120.0 | 21.0
- CN(C)COc1cccc(C2CC2)c1 + chlorine, ClCl → CN(C)COc1cccc(C2CC2Cl)c1 + hydrogen chloride, Cl: -120.0 | -117.3 | 20.6
- CN(C)COc1cccc(C2CC2)c1 + nitric acid, O[N+](=O)[O-] → CN(C)COc1ccc([N+](=O)[O-])c(C2CC2)c1 + water, O: -124.5 | -117.0 | 20.5
- CN(C)COc1cccc(C2CC2)c1 + hydrogen, [H][H] → CC(C)c1cccc(OCN(C)C)c1: -157.0 | -123.3 | 21.6
- CC(C)(C)CC(=N)C1CC1 + methane, C → CCC(C)(C)C + N=CC1CC1: 33.2 | 22.0 | -3.9
- CC(C)(C)CC(=N)C1CC1 + methane, C → isobutane, CC(C)C + CCC(=N)C1CC1: 20.4 | 10.0 | -1.7
- CC(C)(C)CC(=N)C1CC1 + chlorine, ClCl → CC(C)(CCl)CC(=N)C1CC1 + hydrogen chloride, Cl: -117.5 | -115.0 | 20.1
- CC(C)(C)CC(=N)C1CC1 + chlorine, ClCl → CC(C)(C)CC(=N)C1CC1Cl + hydrogen chloride, Cl: -121.2 | -118.2 | 20.7
- CC(C)(C)CC(=N)C1CC1 + hydrogen, [H][H] → CCCC(=N)CC(C)(C)C: -140.9 | -106.9 | 18.7
- CC(C)(C)CC(=N)C1CC1 + hydrogen, [H][H] → CC(C)C(=N)CC(C)(C)C: -147.5 | -114.1 | 20.0
- CC(C)(C)CC(=N)C1CC1 + hydrogen, [H][H] → CC(C)(C)CC(N)C1CC1: -73.9 | -37.6 | 6.6
- CSC1CCCC(c2ccccc2)C1 + chlorine, ClCl → CSC1CCC(Cl)C(c2ccccc2)C1 + hydrogen chloride, Cl: -131.9 | -129.2 | 22.6
- CSC1CCCC(c2ccccc2)C1 + chlorine, ClCl → CSC1CCCC(c2cccc(Cl)c2)C1 + hydrogen chloride, Cl: -124.3 | -121.3 | 21.3
- CSC1CCCC(c2ccccc2)C1 + nitric acid, O[N+](=O)[O-] → CSC1CCCC(c2ccc([N+](=O)[O-])cc2)C1 + water, O: -129.9 | -123.5 | 21.6
- CSC1CCCC(c2ccccc2)C1 + chlorine, ClCl → CSC1CCCC(Cl)(c2ccccc2)C1 + hydrogen chloride, Cl: -125.6 | -120.3 | 21.1
- CSC1CCCC(c2ccccc2)C1 + hydrogen peroxide, OO → CS(=O)C1CCCC(c2ccccc2)C1 + water, O: -219.1 | -212.1 | 37.2
- CSC1CCCC(c2ccccc2)C1 + nitric acid, O[N+](=O)[O-] → CSC1CCCC(c2cccc([N+](=O)[O-])c2)C1 + water, O: -129.2 | -122.3 | 21.4
- CSC1CCCC(c2ccccc2)C1 + chlorine, ClCl → CSC1CCCC(c2ccccc2Cl)C1 + hydrogen chloride, Cl: -122.0 | -118.7 | 20.8
- COc1cscc1Cc1ccccc1 + methane, C → COc1cscc1C + toluene, Cc1ccccc1: 12.2 | -1.5 | 0.3
- COc1cscc1Cc1ccccc1 + chlorine, ClCl → COc1cscc1Cc1cccc(Cl)c1 + hydrogen chloride, Cl: -122.3 | -118.3 | 20.7
- COc1cscc1Cc1ccccc1 + nitric acid, O[N+](=O)[O-] → COc1cscc1Cc1ccccc1[N+](=O)[O-] + water, O: -120.7 | -111.2 | 19.5
- COc1cscc1Cc1ccccc1 + chlorine, ClCl → COc1cscc1C(Cl)c1ccccc1 + hydrogen chloride, Cl: -117.6 | -114.0 | 20.0
- COc1cscc1Cc1ccccc1 + chlorine, ClCl → COc1c(Cc2ccccc2)csc1Cl + hydrogen chloride, Cl: -97.1 | -94.6 | 16.6
- COc1cscc1Cc1ccccc1 + nitric acid, O[N+](=O)[O-] → COc1csc([N+](=O)[O-])c1Cc1ccccc1 + water, O: -110.5 | -102.3 | 17.9
- COc1cscc1Cc1ccccc1 + chlorine, ClCl → ClCOc1cscc1Cc1ccccc1 + hydrogen chloride, Cl: -121.9 | -117.5 | 20.6
- COC(=O)CC=Cc1cccc(CO)c1 + hydrogen bromide, Br → COC(=O)CC(Br)Cc1cccc(CO)c1: -73.2 | -28.3 | 5.0
- COC(=O)CC=Cc1cccc(CO)c1 + chlorine, ClCl → COC(=O)C(Cl)C=Cc1cccc(CO)c1 + hydrogen chloride, Cl: -105.3 | -110.5 | 19.4
- COC(=O)CC=Cc1cccc(CO)c1 + hydrogen, [H][H] → COC(=O)CCCc1cccc(CO)c1: -112.5 | -80.5 | 14.1
- COC(=O)CC=Cc1cccc(CO)c1 + nitric acid, O[N+](=O)[O-] → COC(=O)CC=Cc1ccc([N+](=O)[O-])c(CO)c1 + water, O: -118.7 | -117.7 | 20.6
- COC(=O)CC=Cc1cccc(CO)c1 + chlorine, ClCl → COC(=O)CC=Cc1cc(CO)ccc1Cl + hydrogen chloride, Cl: -118.4 | -123.6 | 21.7
- COC(=O)CC=Cc1cccc(CO)c1 + 1,3-butadiene, C=CC=C → COC(=O)CC1CC=CCC1c1cccc(CO)c1: -161.8 | -102.4 | 17.9
- COC(=O)CC=Cc1cccc(CO)c1 + methane, C → methanol, CO + COC(=O)CC=Cc1cccc(C)c1: 23.0 | 4.2 | -0.7
- COC(=O)CC=Cc1cccc(CO)c1 + nitric acid, O[N+](=O)[O-] → COC(=O)CC=Cc1cc(CO)cc([N+](=O)[O-])c1 + water, O: -124.1 | -125.6 | 22.0